## Calculated bonds broken and formed (gas phase, 298.15 K, bond dissociation enthalpies in kJ/mol, machine-learned potential, ±2 kJ/mol)

O=C(CCCO)NO + Br (hydrogen bromide) -> OCBr + CCC(=O)NO: ΔH 22.8 kJ/mol
  broken: C-C in O=C(CCCO)NO 371.2, Br-H in Br (hydrogen bromide) 364.7
  formed: C-Br in OCBr 287.5, C-H in CCC(=O)NO 425.6